Bond dissociation enthalpies of C=Cc1coc(C(=O)O)n1, computed (isolated molecules, 298.15 K, from a machine-learned potential, ±0.5 kcal/mol)

| bond | radicals formed | bond dissociation enthalpy (kcal/mol) |
| --- | --- | --- |
| C-C | [CH]=C (vinyl radical) + O=C(O)c1n[c]co1 | 125.1 |
| C-H | C=Cc1[c]oc(C(=O)O)n1 + [H] (hydrogen atom) | 122.0 |
| C-H | [CH]=Cc1coc(C(=O)O)n1 + [H] (hydrogen atom) | 113.1 |
| O-H | C=Cc1coc(C([O])=O)n1 + [H] (hydrogen atom) | 111.8 |
| C-O | C=Cc1coc([C]=O)n1 + [OH] (hydroxyl radical) | 110.0 |
| C-C | C=Cc1co[c]n1 + O=[C]O | 108.2 |
| C-H | C=[C]c1coc(C(=O)O)n1 + [H] (hydrogen atom) | 107.8 |